# Conformers, calculated (isolated molecules, atoms numbered as in the SMILES, hydrogens last, ±0.1 kcal/mol)

## C=C(/C=C\S(C)(=O)=O)B(O)O

conformer: shape, relative energy (kcal/mol)
1: C1-C2-C3-C4 -96°; C3-C4-S5-C6 72°; C1-C2-B9-O10 -42°; C2-B9-O10-H19 176°; C2-B9-O11-H20 -13°; hydrogen bond O11-H···O7 1.84 Å, 0.00
2: C1-C2-C3-C4 -91°; C3-C4-S5-C6 75°; C1-C2-B9-O10 -52°; C2-B9-O10-H19 -4°; C2-B9-O11-H20 -9°; hydrogen bond O11-H···O7 1.84 Å, 2.46

## C#C/C=C/C(=O)OCc1cccs1

1: C3-C4-C5-O6 -1°; C4-C5-O7-C8 178°; C5-O7-C8-C9 -83°; O7-C8-C9-C10 91°, 0.00
2: C3-C4-C5-O6 0°; C4-C5-O7-C8 180°; C5-O7-C8-C9 85°; O7-C8-C9-C10 104°, 0.05
3: C3-C4-C5-O6 176°; C4-C5-O7-C8 176°; C5-O7-C8-C9 -83°; O7-C8-C9-C10 91°, 0.59
4: C3-C4-C5-O6 0°; C4-C5-O7-C8 -180°; C5-O7-C8-C9 179°; O7-C8-C9-C10 -106°, 0.75
5: C3-C4-C5-O6 -180°; C4-C5-O7-C8 179°; C5-O7-C8-C9 -177°; O7-C8-C9-C10 -109°, 1.22

## C#C/C=C\C(=O)OCc1cccs1

1: C3-C4-C5-O6 1°; C4-C5-O7-C8 178°; C5-O7-C8-C9 -83°; O7-C8-C9-C10 91°, 0.00
2: C3-C4-C5-O6 -161°; C4-C5-O7-C8 -173°; C5-O7-C8-C9 82°; O7-C8-C9-C10 -98°, 0.51
3: C3-C4-C5-O6 2°; C4-C5-O7-C8 180°; C5-O7-C8-C9 -179°; O7-C8-C9-C10 -107°, 0.78
4: C3-C4-C5-O6 -179°; C4-C5-O7-C8 -179°; C5-O7-C8-C9 -179°; O7-C8-C9-C10 112°, 0.81